Conformers, calculated (gas phase, atoms numbered as in the SMILES, hydrogens last, ±0.004 eV)

C[C@@H]1C[C@@H](/C=N\O)N1

{"conformer": "1", "shape": "C3-C4-C5-N6 -78°; C5-N6-O7-H17 -179°", "delta_e_ev": 0.000}
{"conformer": "2", "shape": "C3-C4-C5-N6 -80°; C5-N6-O7-H17 -179°", "delta_e_ev": 0.036}
{"conformer": "3", "shape": "C3-C4-C5-N6 164°; C5-N6-O7-H17 178°", "delta_e_ev": 0.050}
{"conformer": "4", "shape": "C3-C4-C5-N6 76°; C5-N6-O7-H17 12°; hydrogen bond O7-H···N8 1.79 Å", "delta_e_ev": 0.076}

C[C@@H]1C[C@H](/C=N/O)N1

{"conformer": "1", "shape": "C3-C4-C5-N6 127°; C5-N6-O7-H17 -179°", "delta_e_ev": 0.000}
{"conformer": "2", "shape": "C3-C4-C5-N6 -107°; C5-N6-O7-H17 180°", "delta_e_ev": 0.068}
{"conformer": "3", "shape": "C3-C4-C5-N6 8°; C5-N6-O7-H17 -180°", "delta_e_ev": 0.146}

Fc1ccc2c(O[C@@H]3CCCCCN3)ccnc2c1

{"conformer": "1", "shape": "C5-C6-O7-C8 -173°; C6-O7-C8-C9 -166°", "delta_e_ev": 0.000}
{"conformer": "2", "shape": "C5-C6-O7-C8 179°; C6-O7-C8-C9 -162°", "delta_e_ev": 0.072}
{"conformer": "3", "shape": "C5-C6-O7-C8 -177°; C6-O7-C8-C9 -163°", "delta_e_ev": 0.171}
{"conformer": "4", "shape": "C5-C6-O7-C8 84°; C6-O7-C8-C9 -169°", "delta_e_ev": 0.190}

C1CS[C@@H]2CC[C@@H](Cc3nnon3)S[C@H]2C1

{"conformer": "1", "shape": "C6-C7-C8-C9 -175°; C7-C8-C9-N10 58°; C5 on C4 equatorial; S14 on C15 equatorial; S3 on C4 equatorial; C8 on C7 equatorial; C16 on C15 equatorial", "delta_e_ev": 0.000}
{"conformer": "2", "shape": "C6-C7-C8-C9 -67°; C7-C8-C9-N10 -67°; C5 on C4 equatorial; S14 on C15 equatorial; S3 on C4 equatorial; C8 on C7 equatorial; C16 on C15 equatorial", "delta_e_ev": 0.002}
{"conformer": "3", "shape": "C6-C7-C8-C9 -175°; C7-C8-C9-N10 -109°; C5 on C4 equatorial; S14 on C15 equatorial; S3 on C4 equatorial; C8 on C7 equatorial; C16 on C15 equatorial", "delta_e_ev": 0.035}
{"conformer": "4", "shape": "C6-C7-C8-C9 64°; C7-C8-C9-N10 96°; C5 on C4 equatorial; S14 on C15 equatorial; S3 on C4 equatorial; C8 on C7 equatorial; C16 on C15 equatorial", "delta_e_ev": 0.046}

CC(C)C[C@@](COCCBr)(C(=O)O)[C@@H]1CNCC[C@@H]1P(C)C

{"conformer": "1", "shape": "C1-C2-C4-C5 179°; C2-C4-C5-C6 -46°; C4-C5-C6-O7 -174°; C5-C6-O7-C8 176°; C6-O7-C8-C9 -174°; C5 on C14 equatorial; P20 on C19 axial; hydrogen bond O13-H···O7 1.81 Å", "delta_e_ev": 0.000}
{"conformer": "2", "shape": "C1-C2-C4-C5 92°; C2-C4-C5-C6 -52°; C4-C5-C6-O7 72°; C5-C6-O7-C8 177°; C6-O7-C8-C9 179°", "delta_e_ev": 0.156}
{"conformer": "3", "shape": "C1-C2-C4-C5 177°; C2-C4-C5-C6 -45°; C4-C5-C6-O7 -166°; C5-C6-O7-C8 -143°; C6-O7-C8-C9 179°", "delta_e_ev": 0.166}
{"conformer": "4", "shape": "C1-C2-C4-C5 93°; C2-C4-C5-C6 -52°; C4-C5-C6-O7 74°; C5-C6-O7-C8 161°; C6-O7-C8-C9 77°", "delta_e_ev": 0.173}
{"conformer": "5", "shape": "C1-C2-C4-C5 65°; C2-C4-C5-C6 44°; C4-C5-C6-O7 168°; C5-C6-O7-C8 -135°; C6-O7-C8-C9 167°", "delta_e_ev": 0.334}

CC(C)C[C@@](COCCBr)(C(=O)O)[C@@H]1CNCC[C@H]1P(C)C

{"conformer": "1", "shape": "C1-C2-C4-C5 56°; C2-C4-C5-C6 -88°; C4-C5-C6-O7 172°; C5-C6-O7-C8 -179°; C6-O7-C8-C9 174°; hydrogen bond O13-H···O7 1.79 Å", "delta_e_ev": 0.000}
{"conformer": "2", "shape": "C1-C2-C4-C5 -70°; C2-C4-C5-C6 70°; C4-C5-C6-O7 59°; C5-C6-O7-C8 168°; C6-O7-C8-C9 79°; C5 on C14 equatorial; P20 on C19 equatorial", "delta_e_ev": 0.077}
{"conformer": "3", "shape": "C1-C2-C4-C5 177°; C2-C4-C5-C6 -45°; C4-C5-C6-O7 -46°; C5-C6-O7-C8 174°; C6-O7-C8-C9 81°", "delta_e_ev": 0.091}
{"conformer": "4", "shape": "C1-C2-C4-C5 177°; C2-C4-C5-C6 -47°; C4-C5-C6-O7 -170°; C5-C6-O7-C8 -157°; C6-O7-C8-C9 83°", "delta_e_ev": 0.095}
{"conformer": "5", "shape": "C1-C2-C4-C5 -68°; C2-C4-C5-C6 76°; C4-C5-C6-O7 -175°; C5-C6-O7-C8 179°; C6-O7-C8-C9 -171°; C5 on C14 equatorial; P20 on C19 equatorial; hydrogen bond O13-H···O7 1.82 Å", "delta_e_ev": 0.141}